Enthalpies of isomers of C9H9N3O2S (computed, isolated molecules, 298.15 K, from a machine-learned potential, ±0.011 eV)

{"isomer": "Cc1cc2nc(SC/C=N/O)oc2cn1", "delta_h_relative_to_the_lowest_isomer_listed_ev": 0.000}
{"isomer": "Cc1cc2nc(SC/C=N\\O)oc2cn1", "delta_h_relative_to_the_lowest_isomer_listed_ev": 0.015}